Computed bond lengths and angles (gas phase, atoms numbered as in the SMILES, hydrogens last)

**Cl[C@H]1CN[C@H](Cl)[C@@H](Cl)C1**

bond: length (Å)
Cl1-C2: 1.785
C2-C3: 1.516
C3-N4: 1.459
N4-C5: 1.445
C5-Cl6: 1.776
C5-C7: 1.521
C7-Cl8: 1.780
C7-C9: 1.525
C9-C2: 1.519
C2-H10: 1.087
C3-H11: 1.087
C3-H12: 1.098
N4-H13: 1.010
C5-H14: 1.096
C7-H15: 1.087
C9-H16: 1.092
C9-H17: 1.088

angle: value (degrees)
Cl1-C2-C3: 109.8
Cl1-C2-C9: 109.8
C3-C2-C9: 110.0
C2-C3-N4: 107.1
C3-N4-C5: 112.2
N4-C5-Cl6: 108.0
N4-C5-C7: 107.9
Cl6-C5-C7: 111.4
C5-C7-Cl8: 110.7
C5-C7-C9: 110.2
Cl8-C7-C9: 108.9
C7-C9-C2: 110.3

**Cl[C@H]1CN[C@@H](Cl)[C@H](Cl)C1**

bond: length (Å)
Cl1-C2: 1.785
C2-C3: 1.517
C3-N4: 1.458
N4-C5: 1.402
C5-Cl6: 1.865
C5-C7: 1.522
C7-Cl8: 1.795
C7-C9: 1.522
C9-C2: 1.517
C2-H10: 1.087
C3-H11: 1.095
C3-H12: 1.087
N4-H13: 1.008
C5-H14: 1.084
C7-H15: 1.085
C9-H16: 1.088
C9-H17: 1.091

angle: value (degrees)
Cl1-C2-C3: 109.2
Cl1-C2-C9: 109.7
C3-C2-C9: 110.4
C2-C3-N4: 107.9
C3-N4-C5: 116.0
N4-C5-Cl6: 113.5
N4-C5-C7: 112.0
Cl6-C5-C7: 105.5
C5-C7-Cl8: 108.0
C5-C7-C9: 112.0
Cl8-C7-C9: 110.5
C7-C9-C2: 110.7